Computed bond strengths of C1CC2NCOCC2CO1 (gas phase, 298.15 K, from a machine-learned potential, ±2 kJ/mol)

bond  radicals formed                          bond dissociation enthalpy (kJ/mol)
C-H   [CH]1CC2NCOCC2CO1 + hydrogen atom ([H])  402
C-H   [CH]1COCC2COCNC12 + hydrogen atom ([H])  424
C-H   C1C[C]2NCOCC2CO1 + hydrogen atom ([H])   394
N-H   C1CC2[N]COCC2CO1 + hydrogen atom ([H])   412
C-H   [CH]1NC2CCOCC2CO1 + hydrogen atom ([H])  397
C-H   [CH]1OCNC2CCOCC12 + hydrogen atom ([H])  402
C-H   C1CC2NCOC[C]2CO1 + hydrogen atom ([H])   418
C-H   [CH]1OCCC2NCOCC12 + hydrogen atom ([H])  407